**Enthalpies of isomers of C9H16N2O, computed (gas phase, 298.15 K, from a machine-learned potential, ±0.2 kcal/mol)**

isomer,relative enthalpy (kcal/mol)
C1C[C@H]2C[C@H]3OCN[C@@H]3[C@H]2CN1,17.3
C1C[C@H]2C[C@H]3OCN[C@H]3[C@H]2CN1,3.1
C1C[C@H]2C[C@H]3OCN[C@@H]3[C@@H]2CN1,25.5
C1C[C@H]2C[C@H]3OCN[C@H]3[C@@H]2CN1,0.0